Computed bond dissociation enthalpy by substituent (isolated molecules, 298.15 K, machine-learned potential, ±2 kJ/mol)

substituent      molecule                       product                               bond dissociation enthalpy (kJ/mol)
silyl            CC(=O)CC(=O)N(C)C[SiH3]        [CH2]C(C)=O + CN([C]=O)C[SiH3]        337
acetoxy          CC(=O)CC(=O)N(C)COC(C)=O       [CH2]C(C)=O + CC(=O)OCN(C)[C]=O       341
4-methylphenyl   CC(=O)CC(=O)N(C)Cc1ccc(C)cc1   [CH2]C(C)=O + Cc1ccc(CN(C)[C]=O)cc1   335
mercapto         CC(=O)CC(=O)N(C)CS             [CH2]C(C)=O + CN([C]=O)CS             339
methyl           CCN(C)C(=O)CC(C)=O             CCN(C)[C]=O + [CH2]C(C)=O             335
cyclopropyl      CC(=O)CC(=O)N(C)CC1CC1         [CH2]C(C)=O + CN([C]=O)CC1CC1         334
chloro           CC(=O)CC(=O)N(C)CCl            [CH2]C(C)=O + CN([C]=O)CCl            341
cyano            CC(=O)CC(=O)N(C)CC#N           [CH2]C(C)=O + CN([C]=O)CC#N           339
methylsulfonyl   CC(=O)CC(=O)N(C)CS(C)(=O)=O    [CH2]C(C)=O + CN([C]=O)CS(C)(=O)=O    342
hydroxy          CC(=O)CC(=O)N(C)CO             [CH2]C(C)=O + CN([C]=O)CO             346
phenyl           CC(=O)CC(=O)N(C)Cc1ccccc1      [CH2]C(C)=O + CN([C]=O)Cc1ccccc1      335
methoxycarbonyl  COC(=O)CN(C)C(=O)CC(C)=O       COC(=O)CN(C)[C]=O + [CH2]C(C)=O       344
bromo            CC(=O)CC(=O)N(C)CBr            [CH2]C(C)=O + CN([C]=O)CBr            342
methylsulfinyl   CC(=O)CC(=O)N(C)CS(C)=O        [CH2]C(C)=O + CN([C]=O)CS(C)=O        341
formyl           CC(=O)CC(=O)N(C)CC=O           [CH2]C(C)=O + CN([C]=O)CC=O           343
dimethylamino    CC(=O)CC(=O)N(C)CN(C)C         [CH2]C(C)=O + CN(C)CN(C)[C]=O         333
methylthio       CSCN(C)C(=O)CC(C)=O            CSCN(C)[C]=O + [CH2]C(C)=O            334
ethynyl          C#CCN(C)C(=O)CC(C)=O           C#CCN(C)[C]=O + [CH2]C(C)=O           337
hydroxymethyl    CC(=O)CC(=O)N(C)CCO            [CH2]C(C)=O + CN([C]=O)CCO            342
aminomethyl      CC(=O)CC(=O)N(C)CCN            [CH2]C(C)=O + CN([C]=O)CCN            339
vinyl            C=CCN(C)C(=O)CC(C)=O           C=CCN(C)[C]=O + [CH2]C(C)=O           338
nitro            CC(=O)CC(=O)N(C)C[N+](=O)[O-]  [CH2]C(C)=O + CN([C]=O)C[N+](=O)[O-]  344
carboxy          CC(=O)CC(=O)N(C)CC(=O)O        [CH2]C(C)=O + CN([C]=O)CC(=O)O        344
fluoro           CC(=O)CC(=O)N(C)CF             [CH2]C(C)=O + CN([C]=O)CF             337
acetamido        CC(=O)CC(=O)N(C)CNC(C)=O       [CH2]C(C)=O + CC(=O)NCN(C)[C]=O       342
carbamoyl        CC(=O)CC(=O)N(C)CC(N)=O        [CH2]C(C)=O + CN([C]=O)CC(N)=O        344
benzyl           CC(=O)CC(=O)N(C)CCc1ccccc1     [CH2]C(C)=O + CN([C]=O)CCc1ccccc1     337
methoxy          COCN(C)C(=O)CC(C)=O            COCN(C)[C]=O + [CH2]C(C)=O            335
acetyl           CC(=O)CC(=O)N(C)CC(C)=O        [CH2]C(C)=O + CC(=O)CN(C)[C]=O        345
amino            CC(=O)CC(=O)N(C)CN             [CH2]C(C)=O + CN([C]=O)CN             337
isopropyl        CC(=O)CC(=O)N(C)CC(C)C         [CH2]C(C)=O + CC(C)CN(C)[C]=O         334
H                CC(=O)CC(=O)N(C)C              [CH2]C(C)=O + CN(C)[C]=O              333
tert-butyl       CC(=O)CC(=O)N(C)CC(C)(C)C      [CH2]C(C)=O + CN([C]=O)CC(C)(C)C      336
trifluoromethyl  CC(=O)CC(=O)N(C)CC(F)(F)F      [CH2]C(C)=O + CN([C]=O)CC(F)(F)F      339
ethyl            CCCN(C)C(=O)CC(C)=O            CCCN(C)[C]=O + [CH2]C(C)=O            335

substituent  molecule                  product                          bond dissociation enthalpy (kJ/mol)
H            N#CCCC(N)O                N#CCC[CH]O + [NH2]               372
fluoro       N#CCCC(N)(O)F             N#CCC[C](O)F + [NH2]             401
nitro        N#CCCC(N)(O)[N+](=O)[O-]  N#CCC[C](O)[N+](=O)[O-] + [NH2]  341
ethyl        CCC(N)(O)CCC#N            CC[C](O)CCC#N + [NH2]            367
hydroxy      N#CCCC(N)(O)O             N#CCC[C](O)O + [NH2]             390
acetyl       CC(=O)C(N)(O)CCC#N        CC(=O)[C](O)CCC#N + [NH2]        304
methoxy      COC(N)(O)CCC#N            CO[C](O)CCC#N + [NH2]            383

substituent      molecule                product                          bond dissociation enthalpy (kJ/mol)
methylsulfonyl   CS(=O)(=O)COC(=O)NCN    CS(=O)(=O)COC(=O)N[CH]N + [H]    396
carbamoyl        NCNC(=O)OCC(N)=O        N[CH]NC(=O)OCC(N)=O + [H]        392
vinyl            C=CCOC(=O)NCN           C=CCOC(=O)N[CH]N + [H]           387
cyclopropyl      NCNC(=O)OCC1CC1         N[CH]NC(=O)OCC1CC1 + [H]         395
trifluoromethyl  NCNC(=O)OCC(F)(F)F      N[CH]NC(=O)OCC(F)(F)F + [H]      396
benzyl           NCNC(=O)OCCc1ccccc1     N[CH]NC(=O)OCCc1ccccc1 + [H]     388
cyano            N#CCOC(=O)NCN           N#CCOC(=O)N[CH]N + [H]           395
chloro           NCNC(=O)OCCl            N[CH]NC(=O)OCCl + [H]            395
bromo            NCNC(=O)OCBr            N[CH]NC(=O)OCBr + [H]            406
ethynyl          C#CCOC(=O)NCN           C#CCOC(=O)N[CH]N + [H]           387
amino            NCNC(=O)OCN             N[CH]NC(=O)OCN + [H]             395
phenyl           NCNC(=O)OCc1ccccc1      N[CH]NC(=O)OCc1ccccc1 + [H]      395
acetyl           CC(=O)COC(=O)NCN        CC(=O)COC(=O)N[CH]N + [H]        397
formyl           NCNC(=O)OCC=O           N[CH]NC(=O)OCC=O + [H]           397
ethyl            CCCOC(=O)NCN            CCCOC(=O)N[CH]N + [H]            395
H                COC(=O)NCN              COC(=O)N[CH]N + [H]              395
methylthio       CSCOC(=O)NCN            CSCOC(=O)N[CH]N + [H]            384
acetamido        CC(=O)NCOC(=O)NCN       CC(=O)NCOC(=O)N[CH]N + [H]       394
mercapto         NCNC(=O)OCS             N[CH]NC(=O)OCS + [H]             388
methyl           CCOC(=O)NCN             CCOC(=O)N[CH]N + [H]             395
acetoxy          CC(=O)OCOC(=O)NCN       CC(=O)OCOC(=O)N[CH]N + [H]       395
aminomethyl      NCCOC(=O)NCN            N[CH]NC(=O)OCCN + [H]            395
hydroxy          NCNC(=O)OCO             N[CH]NC(=O)OCO + [H]             394
carboxy          NCNC(=O)OCC(=O)O        N[CH]NC(=O)OCC(=O)O + [H]        396
fluoro           NCNC(=O)OCF             N[CH]NC(=O)OCF + [H]             388
hydroxymethyl    NCNC(=O)OCCO            N[CH]NC(=O)OCCO + [H]            394
methoxycarbonyl  COC(=O)COC(=O)NCN       COC(=O)COC(=O)N[CH]N + [H]       386
nitro            NCNC(=O)OC[N+](=O)[O-]  N[CH]NC(=O)OC[N+](=O)[O-] + [H]  396
isopropyl        CC(C)COC(=O)NCN         CC(C)COC(=O)N[CH]N + [H]         395
tert-butyl       CC(C)(C)COC(=O)NCN      CC(C)(C)COC(=O)N[CH]N + [H]      395
dimethylamino    CN(C)COC(=O)NCN         CN(C)COC(=O)N[CH]N + [H]         384
methoxy          COCOC(=O)NCN            COCOC(=O)N[CH]N + [H]            398